Conformers of c1[nH]cc2c1OC[C@@H]1CCCC[C@@H]21 (computed, gas phase, atoms numbered as in the SMILES, hydrogens last, from a machine-learned potential, ±0.4 kJ/mol):

| conformer | shape | relative energy (kJ/mol) |
| --- | --- | --- |
| 1 | C7 on C8 equatorial; C4 on C13 equatorial | 0.00 |
| 2 | differs in other angles | 22.98 |